**Tautomers (computed, isolated molecules, 298.15 K, ±0.6 kcal/mol)**

{"tautomer_a": "[O-][N+](O)=C1CCCCC1Cc1ccccc1", "tautomer_b": "O=[N+]([O-])C1CCCCC1Cc1ccccc1", "delta_h_a_to_b_kcal_per_mol": -13.1, "delta_g_a_to_b_kcal_per_mol": -12.6}
{"tautomer_a": "[O-][N+](O)=C1CCCCC1Cl", "tautomer_b": "O=[N+]([O-])C1CCCCC1Cl", "delta_h_a_to_b_kcal_per_mol": -12.3, "delta_g_a_to_b_kcal_per_mol": -12.2}
{"tautomer_a": "[O-][N+](O)=C1CCCCC1S", "tautomer_b": "O=[N+]([O-])C1CCCCC1S", "delta_h_a_to_b_kcal_per_mol": -12.1, "delta_g_a_to_b_kcal_per_mol": -11.9}
{"tautomer_a": "[O-][N+](O)=C1CCCCC1c1ccccc1", "tautomer_b": "O=[N+]([O-])C1CCCCC1c1ccccc1", "delta_h_a_to_b_kcal_per_mol": -14.2, "delta_g_a_to_b_kcal_per_mol": -14.4}